# Conformers, computed (gas phase, atoms numbered as in the SMILES, hydrogens last, ±0.004 eV)

## CC(=O)O[C@H]1C[C@H]1c1ccc([N+](=O)[O-])cc1

conformer: shape, relative energy (eV)
1: C1-C2-O4-C5 177°; C2-O4-C5-C6 -152°; C6-C7-C8-C9 -163°; C10-C11-N12-O13 1°, 0.000
2: C1-C2-O4-C5 176°; C2-O4-C5-C6 -158°; C6-C7-C8-C9 -29°; C10-C11-N12-O13 177°, 0.000
3: C1-C2-O4-C5 -178°; C2-O4-C5-C6 90°; C6-C7-C8-C9 -38°; C10-C11-N12-O13 -179°, 0.084
4: C1-C2-O4-C5 -5°; C2-O4-C5-C6 -150°; C6-C7-C8-C9 -152°; C10-C11-N12-O13 -180°, 0.251
5: C1-C2-O4-C5 -4°; C2-O4-C5-C6 -150°; C6-C7-C8-C9 26°; C10-C11-N12-O13 177°, 0.252

## CC(=O)O[C@H]1C[C@@H]1c1ccc([N+](=O)[O-])cc1

1: C1-C2-O4-C5 179°; C2-O4-C5-C6 -156°; C6-C7-C8-C9 -128°; C10-C11-N12-O13 180°, 0.000
2: C1-C2-O4-C5 179°; C2-O4-C5-C6 -160°; C6-C7-C8-C9 -32°; C10-C11-N12-O13 -179°, 0.019
3: C1-C2-O4-C5 -179°; C2-O4-C5-C6 94°; C6-C7-C8-C9 -31°; C10-C11-N12-O13 1°, 0.033
4: C1-C2-O4-C5 -179°; C2-O4-C5-C6 92°; C6-C7-C8-C9 -126°; C10-C11-N12-O13 1°, 0.078

## CC(=O)O[C@H]1C[C@@H]1c1cccs1

1: C1-C2-O4-C5 179°; C2-O4-C5-C6 -159°; C6-C7-C8-C9 -124°, 0.000
2: C1-C2-O4-C5 180°; C2-O4-C5-C6 -153°; C6-C7-C8-C9 35°, 0.016
3: C1-C2-O4-C5 179°; C2-O4-C5-C6 91°; C6-C7-C8-C9 12°, 0.043
4: C1-C2-O4-C5 -179°; C2-O4-C5-C6 91°; C6-C7-C8-C9 -117°, 0.054
5: C1-C2-O4-C5 178°; C2-O4-C5-C6 -38°; C6-C7-C8-C9 -126°, 0.182

## CC(C)(C)[C@H]1C[C@H]1CC#N

1: C1-C2-C5-C6 -43°; C6-C7-C8-C9 149°, 0.000
2: C1-C2-C5-C6 -35°; C6-C7-C8-C9 -92°, 0.045